**Isomers of C8H10O3, calculated (isolated molecules, 298.15 K, machine-learned potential, ±0.9 kJ/mol)**

| isomer | ΔH relative to the lowest isomer listed (kJ/mol) |
| --- | --- |
| C=C/C=C/[C@H](C=O)C(=O)OC | 0 |
| C=C/C=C\[C@H](C=O)C(=O)OC | 4 |